# Bonds broken and formed, calculated (isolated molecules, 298.15 K, bond dissociation enthalpies in kJ/mol, ±2 kJ/mol)

COP(=O)(OC)c1ccc(C=O)cc1 + [H][H] (hydrogen) -> COP(=O)(O)c1ccc(C=O)cc1 + C (methane): ΔH -101.3 kJ/mol
  broken: O-C in COP(=O)(OC)c1ccc(C=O)cc1 381.0, H-H in [H][H] (hydrogen) 435.4
  formed: O-H in COP(=O)(O)c1ccc(C=O)cc1 479.7, C-H in C (methane) 438.0

Nc1ccncc1C(=O)O + C (methane) -> Cc1cnccc1N + O=CO (formic acid): ΔH 54.1 kJ/mol
  broken: C-C in Nc1ccncc1C(=O)O 466.8, C-H in C (methane) 438.0
  formed: C-C in Cc1cnccc1N 439.1, C-H in O=CO (formic acid) 411.6